# Reaction thermochemistry, calculated (gas phase, 298.15 K, from a machine-learned potential, ±0.6 kcal/mol)

reaction: type; reaction enthalpy (kcal/mol)
CC#CCC(=O)NC → C=NC(=O)CC#CC + [H][H]: reverse of the hydrogenation of the C=N bond; 39.5
C=NC(=O)CC=CC → C=NC(=O)CC#CC + [H][H]: reverse of the hydrogenation of the C#C bond to C=C; 39.9
C=NC(=O)CC1(C)CC=CCC1 → C=NC(=O)CC(=C)C + C=CC=C: reverse of the Diels-Alder reaction with 1,3-butadiene; 38.7
C=NC(=O)CC(C)(C)Br → C=NC(=O)CC(=C)C + Br: reverse of the addition of hydrogen bromide to the C=C bond; 17.8
C=NC(=O)C(Cl)C(=O)O + Cl → C=NC(=O)CC(=O)O + ClCl: reverse of the chlorination of a saturated carbon; 21.4
C=NC(=O)CC(=O)OC + O → C=NC(=O)CC(=O)O + CO: reverse of the esterification with methanol; 5.2
C=NC(C)=O + CC(F)F → C=NC(=O)CC(F)F + C: reverse of the exchange of groups with methane; 0.1
C=NC(=O)C(Cl)C(F)F + Cl → C=NC(=O)CC(F)F + ClCl: reverse of the chlorination of a saturated carbon; 23.3
C=NC=O + CCC1CCC1 → C=NC(=O)CC1CCC1 + C: reverse of the exchange of groups with methane; -12.3
C=NC(=O)CCCCC → C=NC(=O)CC1CCC1 + [H][H]: reverse of the opening of the four-membered ring with hydrogen; 34.0
C=NC(=O)CC(O)CO → C=NC(=O)CC1CO1 + O: reverse of the opening of the epoxide with water; 25.1
C=NC(=O)CC1OC1Cl + Cl → C=NC(=O)CC1CO1 + ClCl: reverse of the chlorination of a saturated carbon; 30.7
C=NC=O + CCC=O → C=NC(=O)CC=O + C: reverse of the exchange of groups with methane; -9.7
CNC(=O)CC=O → C=NC(=O)CC=O + [H][H]: reverse of the hydrogenation of the C=N bond; 38.8
CCCC(=O)NC → C=NC(=O)CCC + [H][H]: reverse of the hydrogenation of the C=N bond; 36.8
C=NC=O + CCCC → C=NC(=O)CCC + C: reverse of the exchange of groups with methane; -12.3